Computed positions (Å), relaxed molecules. Atoms in the order of the SMILES, hydrogens last

C#CCCN(C)/C=C\c1ccccc1

{"atoms": ["C", "C", "C", "C", "N", "C", "C", "C", "C", "C", "C", "C", "C", "C", "H", "H", "H", "H", "H", "H", "H", "H", "H", "H", "H", "H", "H", "H", "H"],
 "positions": [[3.29, -1.24, -0.34], [3.04, -0.17, -0.83], [2.73, 1.13, -1.41], [2.03, 2.06, -0.4], [0.77, 1.56, 0.07], [0.7, 0.9, 1.35], [-0.33, 1.73, -0.74], [-1.49, 1.03, -0.78], [-1.79, -0.26, -0.16], [-3.08, -0.52, 0.34], [-3.41, -1.75, 0.88], [-2.46, -2.77, 0.94], [-1.18, -2.53, 0.43], [-0.86, -1.3, -0.12], [3.51, -2.19, 0.09], [3.64, 1.6, -1.76], [2.07, 1.0, -2.27], [1.87, 3.03, -0.89], [2.68, 2.23, 0.46], [0.96, -0.16, 1.31], [1.38, 1.4, 2.04], [-0.32, 0.99, 1.73], [-0.24, 2.59, -1.41], [-2.28, 1.47, -1.37], [-3.82, 0.27, 0.3], [-4.4, -1.92, 1.27], [-2.71, -3.73, 1.36], [-0.44, -3.32, 0.44], [0.13, -1.14, -0.54]]}

Bonds of each atom but hydrogen, with their lengths:
C1: C2 1.20, H15 1.07
C2: C1 1.20, C3 1.46
C3: C2 1.46, C4 1.54, H16 1.08, H17 1.09
C4: C3 1.54, N5 1.43, H18 1.10, H19 1.09
N5: C4 1.43, C6 1.44, C7 1.38
C6: N5 1.44, H20 1.09, H21 1.09, H22 1.09
C7: N5 1.38, C8 1.36, H23 1.09
C8: C7 1.36, C9 1.46, H24 1.08
C9: C8 1.46, C10 1.41, C14 1.40
C10: C9 1.41, C11 1.38, H25 1.08
C11: C10 1.38, C12 1.40, H26 1.08
C12: C11 1.40, C13 1.40, H27 1.08
C13: C12 1.40, C14 1.38, H28 1.08
C14: C9 1.40, C13 1.38, H29 1.09

Angles: C1–C2–C3 179°, C2–C3–C4 112°, C3–C4–N5 114°, C4–N5–C6 120°, C4–N5–C7 118°, C6–N5–C7 123°, N5–C7–C8 130°, C7–C8–C9 128°, C8–C9–C10 120°, C8–C9–C14 122°, C10–C9–C14 118°, C9–C10–C11 121°, C10–C11–C12 120°, C11–C12–C13 119°, C12–C13–C14 121°, C9–C14–C13 121°

C7=C8 Z: N5 and C9 on the same side

C=CCCCCC#N

{"atoms": ["C", "C", "C", "C", "C", "C", "C", "N", "H", "H", "H", "H", "H", "H", "H", "H", "H", "H", "H"],
 "positions": [[2.03, 0.26, -1.61], [0.85, -0.35, -1.69], [0.25, -1.18, -0.61], [-1.14, -0.68, -0.18], [-1.15, 0.76, 0.31], [-0.21, 1.02, 1.48], [-0.48, 0.13, 2.61], [-0.71, -0.59, 3.48], [2.42, 0.85, -2.43], [2.65, 0.17, -0.73], [0.26, -0.24, -2.6], [0.14, -2.21, -0.96], [0.92, -1.22, 0.25], [-1.52, -1.34, 0.61], [-1.82, -0.77, -1.02], [-2.16, 1.04, 0.6], [-0.85, 1.43, -0.5], [-0.3, 2.05, 1.83], [0.83, 0.88, 1.18]]}

Bonds of each atom but hydrogen, with their lengths:
C1: C2 1.33, H9 1.08, H10 1.08
C2: C1 1.33, C3 1.49, H11 1.09
C3: C2 1.49, C4 1.54, H12 1.09, H13 1.09
C4: C3 1.54, C5 1.52, H14 1.10, H15 1.08
C5: C4 1.52, C6 1.52, H16 1.09, H17 1.09
C6: C5 1.52, C7 1.46, H18 1.09, H19 1.09
C7: C6 1.46, N8 1.15
N8: C7 1.15

Angles: C1–C2–C3 125°, C2–C3–C4 113°, C3–C4–C5 114°, C4–C5–C6 114°, C5–C6–C7 112°, C6–C7–N8 178°

FCc1ncccc1-c1ccncc1

{"atoms": ["F", "C", "C", "N", "C", "C", "C", "C", "C", "C", "C", "N", "C", "C", "H", "H", "H", "H", "H", "H", "H", "H", "H"],
 "positions": [[1.83, 0.07, 2.4], [0.49, -0.31, 2.32], [0.28, -1.18, 1.11], [0.37, -2.49, 1.36], [0.19, -3.34, 0.35], [-0.1, -2.92, -0.95], [-0.21, -1.56, -1.19], [-0.01, -0.65, -0.16], [-0.13, 0.79, -0.43], [-1.23, 1.29, -1.14], [-1.31, 2.65, -1.41], [-0.38, 3.53, -1.03], [0.67, 3.06, -0.36], [0.84, 1.71, -0.04], [0.26, -0.88, 3.21], [-0.1, 0.61, 2.28], [0.28, -4.39, 0.58], [-0.24, -3.65, -1.74], [-0.43, -1.2, -2.19], [-2.02, 0.62, -1.46], [-2.16, 3.04, -1.95], [1.41, 3.78, -0.07], [1.72, 1.4, 0.5]]}

Bonds of each atom but hydrogen, with their lengths:
F1: C2 1.40
C2: F1 1.40, C3 1.51, H15 1.08, H16 1.09
C3: C2 1.51, N4 1.34, C8 1.41
N4: C3 1.34, C5 1.33
C5: N4 1.33, C6 1.40, H17 1.08
C6: C5 1.40, C7 1.39, H18 1.08
C7: C6 1.39, C8 1.39, H19 1.09
C8: C3 1.41, C7 1.39, C9 1.47
C9: C8 1.47, C10 1.40, C14 1.39
C10: C9 1.40, C11 1.39, H20 1.08
C11: C10 1.39, N12 1.34, H21 1.08
N12: C11 1.34, C13 1.33
C13: N12 1.33, C14 1.40, H22 1.07
C14: C9 1.39, C13 1.40, H23 1.08

Angles: F1–C2–C3 110°, C2–C3–N4 114°, C2–C3–C8 122°, N4–C3–C8 124°, C3–N4–C5 118°, N4–C5–C6 123°, C5–C6–C7 118°, C6–C7–C8 120°, C3–C8–C7 117°, C3–C8–C9 123°, C7–C8–C9 120°, C8–C9–C10 120°, C8–C9–C14 123°, C10–C9–C14 117°, C9–C10–C11 120°, C10–C11–N12 123°, C11–N12–C13 117°, N12–C13–C14 124°, C9–C14–C13 119°

O=C(CO)CCC(=O)c1ccco1

{"atoms": ["O", "C", "C", "O", "C", "C", "C", "O", "C", "C", "C", "C", "O", "H", "H", "H", "H", "H", "H", "H", "H", "H", "H"],
 "positions": [[0.61, -2.38, 0.38], [1.38, -1.87, -0.4], [2.86, -2.16, -0.31], [3.13, -3.13, 0.66], [0.92, -0.95, -1.51], [-0.35, -0.21, -1.13], [-0.08, 0.75, 0.01], [1.03, 0.91, 0.47], [-1.22, 1.5, 0.54], [-1.31, 2.43, 1.53], [-2.68, 2.81, 1.6], [-3.32, 2.07, 0.65], [-2.45, 1.27, -0.01], [3.21, -2.49, -1.29], [3.36, -1.21, -0.09], [2.29, -3.28, 1.11], [1.72, -0.26, -1.76], [0.74, -1.58, -2.38], [-1.13, -0.9, -0.82], [-0.75, 0.35, -1.97], [-0.49, 2.79, 2.12], [-3.14, 3.52, 2.26], [-4.34, 2.01, 0.33]]}

Bonds of each atom but hydrogen, with their lengths:
O1: C2 1.21
C2: O1 1.21, C3 1.51, C5 1.51
C3: C2 1.51, O4 1.40, H14 1.09, H15 1.10
O4: C3 1.40, H16 0.96
C5: C2 1.51, C6 1.52, H17 1.09, H18 1.09
C6: C5 1.52, C7 1.51, H19 1.09, H20 1.09
C7: C6 1.51, O8 1.21, C9 1.46
O8: C7 1.21
C9: C7 1.46, C10 1.36, O13 1.37
C10: C9 1.36, C11 1.42, H21 1.07
C11: C10 1.42, C12 1.36, H22 1.07
C12: C11 1.36, O13 1.35, H23 1.07
O13: C9 1.37, C12 1.35

Angles: O1–C2–C3 120°, O1–C2–C5 122°, C3–C2–C5 117°, C2–C3–O4 111°, C2–C5–C6 112°, C5–C6–C7 110°, C6–C7–O8 122°, C6–C7–C9 117°, O8–C7–C9 121°, C7–C9–C10 132°, C7–C9–O13 118°, C10–C9–O13 110°, C9–C10–C11 106°, C10–C11–C12 106°, C11–C12–O13 111°, C9–O13–C12 106°

C=C[C@@H](OC(=O)CCF)B(O)O

{"atoms": ["C", "C", "C", "O", "C", "O", "C", "C", "F", "B", "O", "O", "H", "H", "H", "H", "H", "H", "H", "H", "H", "H"],
 "positions": [[2.74, 0.88, -2.03], [2.1, 0.08, -1.18], [0.95, 0.54, -0.34], [-0.1, -0.46, -0.45], [-1.35, 0.0, -0.4], [-1.66, 1.16, -0.35], [-2.35, -1.14, -0.33], [-2.89, -1.21, 1.08], [-1.83, -1.43, 1.96], [1.36, 0.75, 1.2], [2.44, 1.51, 1.5], [0.68, 0.2, 2.22], [2.41, 1.89, -2.21], [3.62, 0.54, -2.57], [2.44, -0.93, -1.01], [0.56, 1.48, -0.73], [-1.88, -2.08, -0.61], [-3.17, -0.92, -1.01], [-3.36, -0.27, 1.36], [-3.59, -2.04, 1.19], [2.92, 1.81, 0.73], [-0.06, -0.36, 1.97]]}

Bonds of each atom but hydrogen, with their lengths:
C1: C2 1.33, H13 1.08, H14 1.09
C2: C1 1.33, C3 1.50, H15 1.08
C3: C2 1.50, O4 1.45, B10 1.61, H16 1.09
O4: C3 1.45, C5 1.33
C5: O4 1.33, O6 1.20, C7 1.52
O6: C5 1.20
C7: C5 1.52, C8 1.51, H17 1.09, H18 1.09
C8: C7 1.51, F9 1.40, H19 1.09, H20 1.09
F9: C8 1.40
B10: C3 1.61, O11 1.35, O12 1.34
O11: B10 1.35, H21 0.96
O12: B10 1.34, H22 0.96

Angles: C1–C2–C3 123°, C2–C3–O4 108°, C2–C3–B10 112°, O4–C3–B10 110°, C3–O4–C5 116°, O4–C5–O6 125°, O4–C5–C7 111°, O6–C5–C7 124°, C5–C7–C8 108°, C7–C8–F9 109°, C3–B10–O11 119°, C3–B10–O12 123°, O11–B10–O12 118°

C3 [C@@H]: H16, O4, B10 clockwise seen from C2

FC/N=C\C=C/S

{"atoms": ["F", "C", "N", "C", "C", "C", "S", "H", "H", "H", "H", "H", "H"],
 "positions": [[0.04, 2.06, -1.36], [0.0, 2.48, -0.03], [-0.01, 1.47, 0.97], [0.0, 0.21, 0.78], [0.05, -0.58, -0.45], [0.0, -1.92, -0.43], [-0.16, -2.9, 1.01], [0.89, 3.09, 0.12], [-0.89, 3.08, 0.08], [-0.03, -0.38, 1.7], [0.13, -0.08, -1.4], [0.04, -2.47, -1.36], [-0.04, -4.07, 0.38]]}

Bonds of each atom but hydrogen, with their lengths:
F1: C2 1.40
C2: F1 1.40, N3 1.42, H8 1.09, H9 1.08
N3: C2 1.42, C4 1.27
C4: N3 1.27, C5 1.46, H10 1.09
C5: C4 1.46, C6 1.34, H11 1.08
C6: C5 1.34, S7 1.75, H12 1.08
S7: C6 1.75, H13 1.33

Angles: F1–C2–N3 117°, C2–N3–C4 127°, N3–C4–C5 131°, C4–C5–C6 122°, C5–C6–S7 125°

N3=C4 Z: C2 and C5 on the same side
C5=C6 Z: C4 and S7 on the same side